Bonds broken and formed, calculated (gas phase, 298.15 K, bond dissociation enthalpies in kJ/mol, ±2 kJ/mol)

CSC1COC(C(=O)O)C1 + Cl (hydrogen chloride) -> O=C(O)Cl + CSC1CCOC1; broken C-C in CSC1COC(C(=O)O)C1 363.3, Cl-H in Cl (hydrogen chloride) 431.1; formed C-Cl in O=C(O)Cl 352.0, C-H in CSC1CCOC1 393.6; ΔH 794.4 - 745.6 = 48.8 kJ/mol

CC(C)(C)CC(O)C(=O)O + C (methane) -> COC(CC(C)(C)C)C(=O)O + [H][H] (hydrogen); broken O-H in CC(C)(C)CC(O)C(=O)O 451.8, C-H in C (methane) 438.0; formed O-C in COC(CC(C)(C)C)C(=O)O 350.7, H-H in [H][H] (hydrogen) 435.4; ΔH 889.8 - 786.1 = 103.7 kJ/mol

COC1CC(CN)CCC1=O + CCl (chloromethane) -> COC (dimethyl ether) + NCC1CCC(=O)C(Cl)C1; broken O-C in COC1CC(CN)CCC1=O 323.1, C-Cl in CCl (chloromethane) 349.7; formed O-C in COC (dimethyl ether) 349.5, C-Cl in NCC1CCC(=O)C(Cl)C1 314.4; ΔH 672.8 - 663.9 = 8.9 kJ/mol